Calculated vibrations (gas phase, harmonic)

**C=C[C@@H](CC#N)O/C=C/SC, C8H11NOS**

Harmonic vibrations (cm^-1): 34, 54, 57, 104, 124, 136, 146, 177, 228, 259, 284, 337, 356, 370, 438, 477, 565, 628, 677, 730, 800, 836, 906, 954, 960, 968, 976, 979, 997, 1020, 1037, 1080, 1141, 1198, 1222, 1278, 1306, 1324, 1353, 1357, 1364, 1402, 1455, 1474, 1481, 1490, 1648, 1700, 2299, 3034, 3047, 3074, 3127, 3139, 3148, 3162, 3174, 3176, 3209, 3260
Zero-point energy: 109.7 kcal/mol
Entropy at 298.15 K (vibrations below 60 cm^-1 counted as 60): 476.8 J/(mol K)
Rotational constants (GHz): 1.395, 0.453, 0.375

**CC[Si](C)(C)[C@@H]1CCCCN1, C9H21NSi**

Harmonic vibrations (cm^-1): 35, 65, 93, 111, 137, 142, 158, 174, 194, 209, 230, 248, 266, 313, 347, 357, 445, 465, 527, 612, 658, 689, 701, 715, 752, 778, 787, 830, 849, 858, 859, 905, 935, 941, 978, 984, 1045, 1051, 1072, 1076, 1125, 1154, 1176, 1223, 1244, 1268, 1275, 1285, 1290, 1298, 1312, 1340, 1366, 1373, 1388, 1400, 1418, 1456, 1462, 1465, 1469, 1475, 1476, 1486, 1492, 1495, 1508, 1511, 1515, 2860, 2930, 3012, 3019, 3023, 3024, 3026, 3033, 3034, 3053, 3069, 3075, 3076, 3087, 3100, 3105, 3107, 3109, 3109, 3117, 3528
Zero-point energy: 181.3 kcal/mol
Entropy at 298.15 K (vibrations below 60 cm^-1 counted as 60): 495.2 J/(mol K)
Rotational constants (GHz): 1.334, 0.610, 0.578

**CO/C(C[C@@H]1CO1)=N/CC(C)(C)C, C10H19NO2**

Harmonic vibrations (cm^-1): 9, 42, 58, 69, 111, 116, 190, 198, 217, 232, 246, 266, 271, 289, 336, 344, 357, 396, 408, 429, 476, 507, 618, 713, 774, 798, 845, 882, 928, 941, 945, 954, 954, 962, 976, 1046, 1057, 1073, 1101, 1106, 1132, 1162, 1176, 1186, 1221, 1227, 1238, 1255, 1287, 1295, 1307, 1336, 1345, 1392, 1398, 1402, 1427, 1451, 1470, 1478, 1483, 1485, 1489, 1493, 1495, 1509, 1511, 1512, 1527, 1535, 1742, 2986, 3020, 3023, 3028, 3049, 3053, 3068, 3092, 3096, 3097, 3103, 3111, 3116, 3120, 3126, 3130, 3149, 3164, 3207
Zero-point energy: 177.2 kcal/mol
Entropy at 298.15 K (vibrations below 60 cm^-1 counted as 60): 514.8 J/(mol K)
Rotational constants (GHz): 0.945, 0.524, 0.385

**CO/C(C[C@@H]1CO1)=N\CC(C)(C)C, C10H19NO2**

Harmonic vibrations (cm^-1): 24, 49, 66, 88, 114, 135, 145, 211, 214, 219, 263, 269, 276, 298, 313, 337, 373, 397, 408, 457, 491, 530, 600, 728, 769, 788, 846, 863, 922, 927, 945, 953, 954, 961, 979, 1037, 1059, 1070, 1096, 1111, 1131, 1165, 1172, 1181, 1195, 1211, 1235, 1256, 1289, 1302, 1308, 1325, 1374, 1382, 1396, 1399, 1425, 1444, 1471, 1482, 1483, 1485, 1493, 1496, 1509, 1511, 1514, 1523, 1528, 1533, 1729, 2994, 3019, 3021, 3026, 3036, 3042, 3075, 3091, 3094, 3096, 3101, 3113, 3119, 3121, 3125, 3132, 3135, 3164, 3222
Zero-point energy: 177.2 kcal/mol
Entropy at 298.15 K (vibrations below 60 cm^-1 counted as 60): 511.1 J/(mol K)
Rotational constants (GHz): 1.303, 0.437, 0.385